Computed conformers of CNC[P@@](C)n1cncc1C[C@](C)(O)NS(=O)(=O)c1ccc[nH]1 (gas phase, atoms numbered as in the SMILES, hydrogens last, from a machine-learned potential, ±0.1 kcal/mol)

conformer  shape                                                                                                                              relative energy (kcal/mol)
1          C1-N2-C3-P4 84°; N2-C3-P4-C5 81°; C3-P4-N6-C7 -44°; C9-C10-C11-C12 -85°; C10-C11-C12-C13 -166°; hydrogen bond O14-H···O18 2.18 Å   0.00
2          C1-N2-C3-P4 176°; N2-C3-P4-C5 -53°; C3-P4-N6-C7 -75°; C9-C10-C11-C12 -76°; C10-C11-C12-C13 -54°; hydrogen bond O14-H···O17 2.21 Å  0.71
3          C1-N2-C3-P4 178°; N2-C3-P4-C5 -52°; C3-P4-N6-C7 -77°; C9-C10-C11-C12 -75°; C10-C11-C12-C13 -52°                                    3.29
4          C1-N2-C3-P4 173°; N2-C3-P4-C5 -56°; C3-P4-N6-C7 -68°; C9-C10-C11-C12 78°; C10-C11-C12-C13 55°                                      3.47
5          C1-N2-C3-P4 -179°; N2-C3-P4-C5 -30°; C3-P4-N6-C7 -3°; C9-C10-C11-C12 68°; C10-C11-C12-C13 53°; hydrogen bond O14-H···O17 2.12 Å    5.39